**Computed tautomers (isolated molecules, 298.15 K, ±2 kJ/mol)**

tautomer A: tautomer B; ΔH (A to B) (kJ/mol); ΔG (A to B) (kJ/mol)
- O=[N+]([O-])C1CCCC1c1ccccc1: [O-][N+](O)=C1CCCC1c1ccccc1; 42; 41
- [N-]=[N+]=NC(=O)C1CCCC1: [N-]=[N+]=NC(O)=C1CCCC1; 76; 75
- [N-]=[N+]=NC(=O)C1CCCC1C(=O)O: [N-]=[NH+]N=C(O)C1=C(C(=O)O)CCC1; 179; 179
- [N-]=[N+]=NC(=O)C1CCCC1C(=O)O: [N-]=[N+]=NC(=O)C1CCCC1=C(O)O; 83; 86
- [N-]=[N+]=NC(=O)C1CCCC1C(=O)O: [N-]=[N+]=NC(O)=C1CCCC1=C(O)O; 158; 158